**Conformers (calculated, isolated molecules, atoms numbered as in the SMILES, hydrogens last, ±0.004 eV)**

O=C(Cc1nnsn1)[C@@]12CCCN[C@H]1CCN2

conformer: shape | ΔE (eV)
1: O1-C2-C3-C4 40°; C2-C3-C4-N5 67°; O1-C2-C9-C10 -103°; C2 on C9 axial; N17 on C9 equatorial; C15 on C14 equatorial; hydrogen bond N13-H···O1 2.24 Å | 0.000
2: O1-C2-C3-C4 32°; C2-C3-C4-N5 69°; O1-C2-C9-C10 100°; C2 on C9 axial; N17 on C9 equatorial; C15 on C14 equatorial | 0.094
3: O1-C2-C3-C4 -11°; C2-C3-C4-N5 -78°; O1-C2-C9-C10 -135°; C2 on C9 axial; N17 on C9 equatorial; C15 on C14 equatorial | 0.167
4: O1-C2-C3-C4 51°; C2-C3-C4-N5 69°; O1-C2-C9-C10 -116°; C2 on C9 axial; N17 on C9 equatorial; C15 on C14 equatorial | 0.179
5: O1-C2-C3-C4 94°; C2-C3-C4-N5 138°; O1-C2-C9-C10 82°; C2 on C9 axial; N17 on C9 equatorial; C15 on C14 equatorial | 0.190

O=C(Cc1nnsn1)[C@@H]1CC[C@@H]2CCc3sncc3[C@@H]2C1

1: O1-C2-C3-C4 135°; C2-C3-C4-N5 84°; O1-C2-C9-C10 32°; C2 on C9 equatorial; C13 on C12 axial; C19 on C20 equatorial | 0.000
2: O1-C2-C3-C4 -150°; C2-C3-C4-N5 73°; O1-C2-C9-C10 13°; C2 on C9 equatorial; C13 on C12 axial; C19 on C20 equatorial | 0.014
3: O1-C2-C3-C4 151°; C2-C3-C4-N5 -68°; O1-C2-C9-C10 111°; C2 on C9 equatorial; C13 on C12 axial; C19 on C20 equatorial | 0.035
4: O1-C2-C3-C4 14°; C2-C3-C4-N5 84°; O1-C2-C9-C10 124°; C2 on C9 equatorial; C13 on C12 axial; C19 on C20 equatorial | 0.052

O=C(Cc1nnsn1)[C@@H]1CC[C@@H]2CCc3sncc3[C@H]2C1

1: O1-C2-C3-C4 92°; C2-C3-C4-N5 -62°; O1-C2-C9-C10 -10°; C2 on C9 axial; C13 on C12 equatorial; C19 on C20 equatorial | 0.000
2: O1-C2-C3-C4 62°; C2-C3-C4-N5 -126°; O1-C2-C9-C10 9°; C2 on C9 axial; C13 on C12 equatorial; C19 on C20 equatorial | 0.017
3: O1-C2-C3-C4 -16°; C2-C3-C4-N5 -83°; O1-C2-C9-C10 -9°; C2 on C9 axial; C13 on C12 equatorial; C19 on C20 equatorial | 0.023
4: O1-C2-C3-C4 14°; C2-C3-C4-N5 82°; O1-C2-C9-C10 133°; C2 on C9 axial; C13 on C12 equatorial; C19 on C20 equatorial | 0.025
5: O1-C2-C3-C4 139°; C2-C3-C4-N5 114°; O1-C2-C9-C10 125°; C2 on C9 axial; C13 on C12 equatorial; C19 on C20 equatorial | 0.030

O=C(Cc1nnsn1)[C@@H]1CC[C@H]2CCc3sncc3[C@@H]2C1

1: O1-C2-C3-C4 140°; C2-C3-C4-N5 84°; O1-C2-C9-C10 32°; C2 on C9 equatorial; C13 on C12 equatorial; C19 on C20 equatorial | 0.000
2: O1-C2-C3-C4 -148°; C2-C3-C4-N5 66°; O1-C2-C9-C10 7°; C2 on C9 equatorial; C13 on C12 equatorial; C19 on C20 equatorial | 0.001
3: O1-C2-C3-C4 143°; C2-C3-C4-N5 99°; O1-C2-C9-C10 110°; C2 on C9 equatorial; C13 on C12 equatorial; C19 on C20 equatorial | 0.016
4: O1-C2-C3-C4 -133°; C2-C3-C4-N5 -86°; O1-C2-C9-C10 84°; C2 on C9 equatorial; C13 on C12 equatorial; C19 on C20 equatorial | 0.021
5: O1-C2-C3-C4 -1°; C2-C3-C4-N5 -85°; O1-C2-C9-C10 56°; C2 on C9 equatorial; C13 on C12 equatorial; C19 on C20 equatorial | 0.034